# Computed reaction enthalpies from bond strengths (gas phase, 298.15 K, bond dissociation enthalpies in kcal/mol, from a machine-learned potential, ±0.5 kcal/mol)

C=Cc1ccc(C)nn1 + water (O) → vinyl alcohol (C=CO) + Cc1cccnn1: ΔH 13.6 kcal/mol
  broken: C-C in C=Cc1ccc(C)nn1 113.5, O-H in water (O) 118.6
  formed: C-O in vinyl alcohol (C=CO) 109.7, C-H in Cc1cccnn1 108.8

Cc1csc(CN)n1 + hydrogen chloride (Cl) → Cc1csc(C(N)Cl)n1 + hydrogen ([H][H]): ΔH 11.0 kcal/mol
  broken: C-H in Cc1csc(CN)n1 76.6, Cl-H in hydrogen chloride (Cl) 103.0
  formed: C-Cl in Cc1csc(C(N)Cl)n1 64.5, H-H in hydrogen ([H][H]) 104.1